**Bond dissociation enthalpies of C=CCOC(C=C)C=C, computed (gas phase, 298.15 K, from a machine-learned potential, ±0.5 kcal/mol)**

bond,radicals formed,bond dissociation enthalpy (kcal/mol)
C-C,[CH]=C + [CH2]OC(C=C)C=C,97.3
C-O,[CH2]C=C + C=CC([O])C=C,72.4
C-O,C=CC[O] + C=C[CH]C=C,62.1
C-C,C=C[CH]OCC=C + [CH]=C,82.0
C-H,[CH]=CCOC(C=C)C=C + [H],111.9
C-H,C=[C]COC(C=C)C=C + [H],108.7
C-H,C=C[CH]OC(C=C)C=C + [H],80.9
C-H,C=CCO[C](C=C)C=C + [H],74.2
C-H,C=[C]C(C=C)OCC=C + [H],109.8
C-H,[CH]=CC(C=C)OCC=C + [H],111.3